# Conformers, calculated (gas phase, atoms numbered as in the SMILES, hydrogens last, ±0.4 kJ/mol)

## C=CCC/C(O)=C\c1ccc(F)cc1

conformer: shape | ΔE (kJ/mol)
1: C1-C2-C3-C4 -118°; C2-C3-C4-C5 -59°; C3-C4-C5-O6 -61°; C4-C5-O6-H22 179°; C5-C7-C8-C9 137° | 0.00
2: C1-C2-C3-C4 120°; C2-C3-C4-C5 176°; C3-C4-C5-O6 -72°; C4-C5-O6-H22 177°; C5-C7-C8-C9 142° | 0.51
3: C1-C2-C3-C4 -116°; C2-C3-C4-C5 -179°; C3-C4-C5-O6 -71°; C4-C5-O6-H22 178°; C5-C7-C8-C9 -42° | 1.32
4: C1-C2-C3-C4 -124°; C2-C3-C4-C5 62°; C3-C4-C5-O6 62°; C4-C5-O6-H22 -177°; C5-C7-C8-C9 -53° | 2.10
5: C1-C2-C3-C4 -118°; C2-C3-C4-C5 56°; C3-C4-C5-O6 -102°; C4-C5-O6-H22 175°; C5-C7-C8-C9 58° | 7.81

## CC#C/C=C(/O)CBr

1: C4-C5-O6-H13 -157°; C4-C5-C7-Br8 128° | 0.00
2: C4-C5-O6-H13 -5°; C4-C5-C7-Br8 104° | 3.45
3: C4-C5-O6-H13 4°; C4-C5-C7-Br8 -104° | 3.51